# Calculated enthalpies of isomers (isolated molecules, 298.15 K)

## C8H14N4O2S3 (±0.3 kcal/mol)

| isomer | relative enthalpy (kcal/mol) |
| --- | --- |
| C[C@@H]([C@@H]1CCSCS1)n1nncc1S(N)(=O)=O | 0.3 |
| C[C@@H]([C@H]1CCSCS1)n1nncc1S(N)(=O)=O | 0.0 |

## C8H9BrO (±0.2 kcal/mol)

| isomer | relative enthalpy (kcal/mol) |
| --- | --- |
| C#C[C@@H]1CCC(=O)[C@H](Br)C1 | 1.9 |
| C#C[C@@H]1CCC(=O)[C@@H](Br)C1 | 0.0 |

## C7H10N2O3 (±0.5 kcal/mol)

| isomer | relative enthalpy (kcal/mol) |
| --- | --- |
| CC(C)(C)c1cc([N+](=O)[O-])no1 | 103.1 |
| O=C(CC1CCC1)/N=C\[N+](=O)[O-] | 101.8 |
| N#CCCC(=O)O/N=C/CCO | 48.7 |
| C=CCC(=O)O/N=C\NC(C)=O | 40.0 |
| COCc1cc(OC(C)=O)[nH]n1 | 29.9 |
| COC(=O)[C@@H](OC)c1cnc[nH]1 | 20.0 |
| CN(C)c1cc(C(N)=O)c(O)o1 | 10.2 |
| COC(=O)[C@@H](C#N)CNC(C)=O | 0.0 |